# Deprotonation enthalpies, computed (gas phase, 298.15 K, ±0.03 eV)

## CC(=O)OCC=Cc1cccc(N(C)C)c1

{"ion_formed": "[CH2-]C(=O)OCC=Cc1cccc(N(C)C)c1", "atom": "C", "deprotonation_enthalpy_ev": 15.897}

## CS(=O)(=O)C=COP(=O)(O)O

{"ion_formed": "CS(=O)(=O)C=COP(=O)([O-])O", "atom": "O", "deprotonation_enthalpy_ev": 13.629}
{"ion_formed": "[CH2-]S(=O)(=O)C=COP(=O)(O)O", "atom": "C", "deprotonation_enthalpy_ev": 15.144}

## CN(CS(C)(=O)=O)C(=O)CS

{"ion_formed": "CN(CS(C)(=O)=O)C(=O)C[S-]", "atom": "S", "deprotonation_enthalpy_ev": 14.428}
{"ion_formed": "CN(CS(C)(=O)=O)C(=O)[CH-]S", "atom": "C", "deprotonation_enthalpy_ev": 15.157}
{"ion_formed": "CN([CH-]S(C)(=O)=O)C(=O)CS", "atom": "C", "deprotonation_enthalpy_ev": 15.274}
{"ion_formed": "[CH2-]S(=O)(=O)CN(C)C(=O)CS", "atom": "C", "deprotonation_enthalpy_ev": 15.660}

## Cc1ccc(C(=O)CS(C)(=O)=O)cc1

{"ion_formed": "Cc1ccc(C(=O)[CH-]S(C)(=O)=O)cc1", "atom": "C", "deprotonation_enthalpy_ev": 14.613}
{"ion_formed": "[CH2-]S(=O)(=O)CC(=O)c1ccc(C)cc1", "atom": "C", "deprotonation_enthalpy_ev": 15.621}

## CN(C)c1c[nH]c2cc(C(F)(F)F)ccc12

{"ion_formed": "CN(C)c1c[n-]c2cc(C(F)(F)F)ccc12", "atom": "N", "deprotonation_enthalpy_ev": 14.781}